**Conformers (calculated, isolated molecules, atoms numbered as in the SMILES, hydrogens last, from a machine-learned potential, ±0.004 eV)**

C=C[C@H](O)C[C@H](C=C)c1ccc(OC)cc1

{"conformer": "1", "shape": "C1-C2-C3-O4 -122°; C2-C3-O4-H21 55°; C2-C3-C5-C6 179°; C3-C5-C6-C7 -177°; C5-C6-C7-C8 -3°", "delta_e_ev": 0.000}
{"conformer": "2", "shape": "C1-C2-C3-O4 9°; C2-C3-O4-H21 58°; C2-C3-C5-C6 -176°; C3-C5-C6-C7 -177°; C5-C6-C7-C8 -4°", "delta_e_ev": 0.013}
{"conformer": "3", "shape": "C1-C2-C3-O4 -122°; C2-C3-O4-H21 56°; C2-C3-C5-C6 179°; C3-C5-C6-C7 -178°; C5-C6-C7-C8 114°", "delta_e_ev": 0.025}
{"conformer": "4", "shape": "C1-C2-C3-O4 1°; C2-C3-O4-H21 -75°; C2-C3-C5-C6 54°; C3-C5-C6-C7 -170°; C5-C6-C7-C8 -132°", "delta_e_ev": 0.050}
{"conformer": "5", "shape": "C1-C2-C3-O4 -4°; C2-C3-O4-H21 -58°; C2-C3-C5-C6 -174°; C3-C5-C6-C7 -171°; C5-C6-C7-C8 -131°", "delta_e_ev": 0.050}

C=C[C@H](O)C[C@@H](C=C)c1ccc(OC)cc1

{"conformer": "1", "shape": "C1-C2-C3-O4 -118°; C2-C3-O4-H21 54°; C2-C3-C5-C6 -64°; C3-C5-C6-C7 178°; C5-C6-C7-C8 3°", "delta_e_ev": 0.000}
{"conformer": "2", "shape": "C1-C2-C3-O4 5°; C2-C3-O4-H21 -177°; C2-C3-C5-C6 -161°; C3-C5-C6-C7 175°; C5-C6-C7-C8 4°", "delta_e_ev": 0.037}
{"conformer": "3", "shape": "C1-C2-C3-O4 14°; C2-C3-O4-H21 58°; C2-C3-C5-C6 -59°; C3-C5-C6-C7 -180°; C5-C6-C7-C8 2°", "delta_e_ev": 0.053}
{"conformer": "4", "shape": "C1-C2-C3-O4 -123°; C2-C3-O4-H21 53°; C2-C3-C5-C6 77°; C3-C5-C6-C7 174°; C5-C6-C7-C8 4°", "delta_e_ev": 0.076}
{"conformer": "5", "shape": "C1-C2-C3-O4 -3°; C2-C3-O4-H21 -60°; C2-C3-C5-C6 -171°; C3-C5-C6-C7 73°; C5-C6-C7-C8 10°", "delta_e_ev": 0.079}

C=C[C@H](O)C[C@@H](C=C)c1ccccc1

{"conformer": "1", "shape": "C1-C2-C3-O4 -121°; C2-C3-O4-H19 55°; C2-C3-C5-C6 -64°; C3-C5-C6-C7 179°; C5-C6-C7-C8 -116°", "delta_e_ev": 0.000}
{"conformer": "2", "shape": "C1-C2-C3-O4 -121°; C2-C3-O4-H19 55°; C2-C3-C5-C6 -180°; C3-C5-C6-C7 64°; C5-C6-C7-C8 -113°", "delta_e_ev": 0.008}
{"conformer": "3", "shape": "C1-C2-C3-O4 -2°; C2-C3-O4-H19 -70°; C2-C3-C5-C6 58°; C3-C5-C6-C7 67°; C5-C6-C7-C8 -120°", "delta_e_ev": 0.034}
{"conformer": "4", "shape": "C1-C2-C3-O4 125°; C2-C3-O4-H19 -54°; C2-C3-C5-C6 -176°; C3-C5-C6-C7 69°; C5-C6-C7-C8 -113°", "delta_e_ev": 0.069}
{"conformer": "5", "shape": "C1-C2-C3-O4 -119°; C2-C3-O4-H19 -64°; C2-C3-C5-C6 -62°; C3-C5-C6-C7 180°; C5-C6-C7-C8 -115°", "delta_e_ev": 0.069}

C=C[C@H](O)C[C@@H](C=C)c1cccs1

{"conformer": "1", "shape": "C1-C2-C3-O4 -121°; C2-C3-O4-H18 54°; C2-C3-C5-C6 -63°; C3-C5-C6-C7 178°; C5-C6-C7-C8 -117°", "delta_e_ev": 0.000}
{"conformer": "2", "shape": "C1-C2-C3-O4 -119°; C2-C3-O4-H18 54°; C2-C3-C5-C6 -180°; C3-C5-C6-C7 65°; C5-C6-C7-C8 -114°", "delta_e_ev": 0.006}
{"conformer": "3", "shape": "C1-C2-C3-O4 9°; C2-C3-O4-H18 59°; C2-C3-C5-C6 -176°; C3-C5-C6-C7 64°; C5-C6-C7-C8 -113°", "delta_e_ev": 0.040}
{"conformer": "4", "shape": "C1-C2-C3-O4 -121°; C2-C3-O4-H18 57°; C2-C3-C5-C6 -176°; C3-C5-C6-C7 72°; C5-C6-C7-C8 11°", "delta_e_ev": 0.042}
{"conformer": "5", "shape": "C1-C2-C3-O4 -128°; C2-C3-O4-H18 -179°; C2-C3-C5-C6 -66°; C3-C5-C6-C7 177°; C5-C6-C7-C8 -115°", "delta_e_ev": 0.054}

C=C[C@H](O)C[C@@H](C=C)c1ccncc1

{"conformer": "1", "shape": "C1-C2-C3-O4 -1°; C2-C3-O4-H19 -69°; C2-C3-C5-C6 57°; C3-C5-C6-C7 67°; C5-C6-C7-C8 -120°", "delta_e_ev": 0.000}
{"conformer": "2", "shape": "C1-C2-C3-O4 -4°; C2-C3-O4-H19 -58°; C2-C3-C5-C6 -173°; C3-C5-C6-C7 71°; C5-C6-C7-C8 -112°", "delta_e_ev": 0.005}
{"conformer": "3", "shape": "C1-C2-C3-O4 14°; C2-C3-O4-H19 58°; C2-C3-C5-C6 -59°; C3-C5-C6-C7 -179°; C5-C6-C7-C8 1°", "delta_e_ev": 0.013}
{"conformer": "4", "shape": "C1-C2-C3-O4 -119°; C2-C3-O4-H19 -63°; C2-C3-C5-C6 -61°; C3-C5-C6-C7 180°; C5-C6-C7-C8 -116°", "delta_e_ev": 0.036}
{"conformer": "5", "shape": "C1-C2-C3-O4 -124°; C2-C3-O4-H19 52°; C2-C3-C5-C6 71°; C3-C5-C6-C7 170°; C5-C6-C7-C8 -115°", "delta_e_ev": 0.036}

C=C[C@H](O)C[C@@H](S)C=C

{"conformer": "1", "shape": "C1-C2-C3-O4 -120°; C2-C3-O4-H14 57°; C2-C3-C5-C6 179°; C3-C5-C6-S7 63°; C5-C6-S7-H18 74°", "delta_e_ev": 0.000}
{"conformer": "2", "shape": "C1-C2-C3-O4 -121°; C2-C3-O4-H14 58°; C2-C3-C5-C6 179°; C3-C5-C6-S7 66°; C5-C6-S7-H18 178°", "delta_e_ev": 0.002}
{"conformer": "3", "shape": "C1-C2-C3-O4 -121°; C2-C3-O4-H14 58°; C2-C3-C5-C6 179°; C3-C5-C6-S7 62°; C5-C6-S7-H18 65°", "delta_e_ev": 0.023}
{"conformer": "4", "shape": "C1-C2-C3-O4 2°; C2-C3-O4-H14 -76°; C2-C3-C5-C6 51°; C3-C5-C6-S7 61°; C5-C6-S7-H18 69°", "delta_e_ev": 0.030}
{"conformer": "5", "shape": "C1-C2-C3-O4 -3°; C2-C3-O4-H14 -57°; C2-C3-C5-C6 -174°; C3-C5-C6-S7 67°; C5-C6-S7-H18 75°", "delta_e_ev": 0.042}